Computed bonds broken and formed (gas phase, 298.15 K, bond dissociation enthalpies in kJ/mol, ±2 kJ/mol):

CN(C)c1nccs1 + Br → Brc1nccs1 + CNC: ΔH 60.1 kJ/mol
  broken: C-N in CN(C)c1nccs1 415.7, Br-H in Br 364.7
  formed: C-Br in Brc1nccs1 327.7, N-H in CNC 392.6

CC(O)=CC1CO1 + ClCl → Cl + OC(=CC1CO1)CCl: ΔH -107.8 kJ/mol
  broken: H-C in CC(O)=CC1CO1 375.0, Cl-Cl in ClCl 242.0
  formed: H-Cl in Cl 431.1, C-Cl in OC(=CC1CO1)CCl 293.7